Reaction thermochemistry, calculated (isolated molecules, 298.15 K, ±0.7 kcal/mol):

reaction                                                                             reaction enthalpy (kcal/mol)
CC(=O)OC(C=O)CN + NO → CC(=O)OC(C=NO)CN + O                                          -12.7
CC(=O)OC(C=O)CN + CO → COC(O)C(CN)OC(C)=O                                            -14.6
CC(=O)OC(C=O)CN + [H][H] → CC(=O)OC(CN)CO                                            -20.3
CC(=O)OC(C=O)CN + CN → CN=CC(CN)OC(C)=O + O                                          -5.4
CC(=O)OC(C=O)CP(C)C + [H][H] → CC(=O)OC(CO)CP(C)C                                    -20.2
CC(=O)OC(C=O)CP(C)C + NO → CC(=O)OC(C=NO)CP(C)C + O                                  -13.6
CC(=O)OC(C=O)CP(C)C + O → CC(=O)OC(CP(C)C)C(O)O                                      -9.9
CC(=O)OC(C=O)CP(C)C + ClCl → CC(=O)OC(C=O)C(Cl)P(C)C + Cl                            -27.2
CC(=O)OCC(C=O)C1CCC1 + [H][H] → CC(=O)OCC(CO)C1CCC1                                  -19.0
CC(=O)OCC(C=O)C1CCC1 + [H][H] → CCC(C)C(C=O)COC(C)=O                                 -33.9
CC(=O)OCC(C=O)C1CCC1 + ClCl → CC(=O)OCC(Cl)(C=O)C1CCC1 + Cl                          -30.3
CC(=O)OCC(C=O)C1CCC1 + C → CC(=O)OCCC1CCC1 + CC=O                                    2.3
CC(C)(C)C(C=O)Cc1ccccc1 + O[N+](=O)[O-] → CC(C)(C)C(C=O)Cc1ccc([N+](=O)[O-])cc1 + O  -31.2
CC(C)(C)C(C=O)Cc1ccccc1 + O[N+](=O)[O-] → CC(C)(C)C(C=O)Cc1ccccc1[N+](=O)[O-] + O    -29.4
CC(C)(C)C(C=O)Cc1ccccc1 + C → CC(C=O)C(C)(C)C + Cc1ccccc1                            3.4
CC(C)(C)C(C=O)Cc1ccccc1 + ClCl → CC(C)(C)C(Cl)(C=O)Cc1ccccc1 + Cl                    -29.4
CC(C)(C)CC(Br)C=O + C → CC(C)(C)CCBr + CC=O                                          1.8
CC(C)(C)CC(Br)C=O + O → CC(C)(C)CC(Br)C(O)O                                          -8.3
CC(C)(C)CC(Br)C=O + CO → COC(O)C(Br)CC(C)(C)C                                        -12.8
CC(C)(C)CC(Br)C=O → CC(C)(C)C=CC=O + Br                                              10.7
CC(C)(C)CC(C=O)CCO + NO → CC(C)(C)CC(C=NO)CCO + O                                    -11.8
CC(C)(C)CC(C=O)CCO + ClCl → CC(C)(C)CC(Cl)(C=O)CCO + Cl                              -28.4
CC(C)(C)CC(C=O)CCO + C → CCC(C)(C)C + O=CCCCO                                        2.9
CC(C)(C)CC(C=O)CCO + C#N → CC(C)(C)CC(CCO)C(O)C#N                                    -12.9